Geometry of CN(C)c1cccc(NCC(=O)O)c1, C10H14N2O2 (computed, gas phase, Å, at the energy minimum)

Rotational constants (GHz): 0.994, 0.478, 0.347

28
CN(C)c1cccc(NCC(=O)O)c1 C10H14N2O2
C 1.3375 -0.7984 -0.2232
C -2.0687 2.4166 -1.4785
C 0.5149 -1.8053 2.7774
H 2.6138 -2.2603 0.3118
H 3.0951 -0.8512 -1.4671
H 2.2036 0.8296 -3.0471
N 1.8684 -1.7147 0.7118
C -2.3212 1.0772 0.5687
C 0.9433 -2.5106 1.4950
H 1.9775 -0.7110 2.4409
C 1.6089 0.5244 -2.1974
C 0.3556 1.0936 -2.0155
N -1.7093 1.2262 -0.7369
H 0.0065 1.8290 -2.7214
H -1.7220 1.5260 1.3691
H -0.5022 -0.5293 0.8359
H -2.0408 2.2243 -2.5495
H 0.0396 -2.7861 0.9490
C -0.4398 0.7079 -0.9243
H -1.4086 3.2646 -1.2619
H -2.4777 0.0264 0.8066
C 0.0799 -0.2398 -0.0239
O 1.3183 -0.8038 3.1514
O -0.4477 -2.1374 3.4108
H 1.4431 -3.4279 1.8043
C 2.1143 -0.4199 -1.3179
H -3.0867 2.6931 -1.2200
H -3.2955 1.5566 0.5519